## Calculated isomers (isolated molecules, 298.15 K)

### C5H7ClO (±0.007 eV)

{"isomer": "Cl[C@H]1O[C@@H]1C1CC1", "enthalpy_above_the_lowest_of_these_ev": 0.000}
{"isomer": "Cl[C@H]1O[C@H]1C1CC1", "enthalpy_above_the_lowest_of_these_ev": 0.030}

### C8H14O2 (±0.009 eV)

{"isomer": "CO[C@H]1CCC[C@@H](C=O)C1", "enthalpy_above_the_lowest_of_these_ev": 0.000}
{"isomer": "CO[C@H]1CCC[C@H](C=O)C1", "enthalpy_above_the_lowest_of_these_ev": 0.003}

### C12H14N2O2 (±0.03 eV)

{"isomer": "CC(=O)N[C@H]1CC[C@H](c2ccncc2)C1=O", "enthalpy_above_the_lowest_of_these_ev": 1.054}
{"isomer": "NC[C@H]1C(=O)NC(=O)[C@@H]1Cc1ccccc1", "enthalpy_above_the_lowest_of_these_ev": 0.285}
{"isomer": "NC(=O)[C@H]1CCN(c2ccccc2)C(=O)C1", "enthalpy_above_the_lowest_of_these_ev": 0.487}
{"isomer": "CN(C)[C@H]1C(=O)NC(=O)[C@@H]1c1ccccc1", "enthalpy_above_the_lowest_of_these_ev": 1.002}
{"isomer": "CC(C)[C@H]1C(=O)NC(=O)[C@@H]1c1ccncc1", "enthalpy_above_the_lowest_of_these_ev": 0.426}
{"isomer": "NC(=O)[C@H]1CC[C@@H](c2ccc(N)cc2)C1=O", "enthalpy_above_the_lowest_of_these_ev": 0.535}
{"isomer": "CC(=O)N[C@H]1CC(=O)N(c2ccccc2)C1", "enthalpy_above_the_lowest_of_these_ev": 0.473}
{"isomer": "NC(=O)N1CC[C@H](c2ccccc2)CC1=O", "enthalpy_above_the_lowest_of_these_ev": 0.000}

### C10H8ClNO2S (±0.011 eV)

{"isomer": "O=C1NC(=O)[C@H](c2ccc(Cl)cc2)[C@H]1S", "enthalpy_above_the_lowest_of_these_ev": 0.000}
{"isomer": "O=C1NC(=O)[C@H](c2ccc(Cl)cc2)[C@@H]1S", "enthalpy_above_the_lowest_of_these_ev": 0.029}

### C14H17N (±0.03 eV)

{"isomer": "C=C/C=C/N[C@H](C=C)c1ccc(C)cc1", "enthalpy_above_the_lowest_of_these_ev": 0.000}
{"isomer": "C#CCCN(C)/C=C/Cc1ccccc1", "enthalpy_above_the_lowest_of_these_ev": 1.014}
{"isomer": "C#CC/C=C/N(C)CCc1ccccc1", "enthalpy_above_the_lowest_of_these_ev": 1.017}
{"isomer": "CC#CCN(C)/C=C/c1ccc(C)cc1", "enthalpy_above_the_lowest_of_these_ev": 0.682}
{"isomer": "C=CC(C=C)N/C=C\\Cc1ccccc1", "enthalpy_above_the_lowest_of_these_ev": 0.319}

### C16H23N3O3S (±0.014 eV)

{"isomer": "NN[C@H]1SCC[C@@H]2OCCCC[C@H](OC(=O)c3ccccn3)[C@@H]12", "enthalpy_above_the_lowest_of_these_ev": 0.065}
{"isomer": "NN[C@H]1SCC[C@H]2OCCCC[C@H](OC(=O)c3ccccn3)[C@H]21", "enthalpy_above_the_lowest_of_these_ev": 0.000}
{"isomer": "NN[C@H]1SCC[C@H]2OCCCC[C@H](OC(=O)c3ccccn3)[C@@H]21", "enthalpy_above_the_lowest_of_these_ev": 0.206}
{"isomer": "NN[C@H]1SCC[C@H]2OCCCC[C@@H](OC(=O)c3ccccn3)[C@@H]21", "enthalpy_above_the_lowest_of_these_ev": 0.176}

### C14H19N3O2 (±0.04 eV)

{"isomer": "C=Cc1ccc2[nH]c(O[C@H](C)NN)c(OCC)c2c1", "enthalpy_above_the_lowest_of_these_ev": 2.403}
{"isomer": "O/N=C/[C@]1(COc2ccccc2)CC[C@H]2NCN[C@H]21", "enthalpy_above_the_lowest_of_these_ev": 2.654}
{"isomer": "O=C(C[C@H]1CC[C@@H]2NCCC[C@H]12)c1cncnc1O", "enthalpy_above_the_lowest_of_these_ev": 0.040}
{"isomer": "O=C(O[C@H]1CC[C@H]2CCCC[C@@H]2N1)c1cnccn1", "enthalpy_above_the_lowest_of_these_ev": 0.000}
{"isomer": "NC(=O)[C@H]1CCCc2cncc(O[C@@H]3CCNC3)c21", "enthalpy_above_the_lowest_of_these_ev": 0.106}

### C7H9Cl (±0.016 eV)

{"isomer": "ClC=C=CCC1CC1", "enthalpy_above_the_lowest_of_these_ev": 1.357}
{"isomer": "C=CCC=C=CCCl", "enthalpy_above_the_lowest_of_these_ev": 1.000}
{"isomer": "C=C/C=C/C=C/CCl", "enthalpy_above_the_lowest_of_these_ev": 0.098}
{"isomer": "C/C=C/C=C/C=C\\Cl", "enthalpy_above_the_lowest_of_these_ev": 0.000}
{"isomer": "C=C(C)C=C=CCCl", "enthalpy_above_the_lowest_of_these_ev": 0.672}